# Bonds broken and formed, computed (isolated molecules, 298.15 K, bond dissociation enthalpies in kcal/mol, ±0.6 kcal/mol)

COc1ccc(CCCC(F)(F)F)cc1 + CCl -> CC(F)(F)F + COc1ccc(CCCCl)cc1
Broken: C-C in COc1ccc(CCCC(F)(F)F)cc1 102.1, C-Cl in CCl 83.6
Formed: C-C in CC(F)(F)F 102.9, C-Cl in COc1ccc(CCCCl)cc1 86.2
ΔH = 185.7 - 189.1 = -3.4 kcal/mol